Geometry, calculated (isolated molecules, Å, at the energy minimum)

21
C6H12FNO
H -1.363 -1.779 -2.108
H -0.278 1.870 -0.133
H -0.122 -1.657 2.440
H -0.646 1.315 2.095
H 1.314 1.944 -0.882
H -0.777 0.331 3.557
H 0.952 -1.455 -1.748
C 0.802 -0.372 -1.717
C 0.386 -0.884 0.609
H 0.455 -1.901 0.240
H -2.301 -0.397 -2.718
N 0.754 0.031 -0.343
C 0.733 1.458 -0.101
H 1.630 0.132 -2.213
H -1.772 -0.433 -1.022
F 1.049 1.039 3.129
C -1.501 -0.694 -2.047
C -0.177 0.521 2.670
C 0.011 -0.733 1.897
O -0.335 -0.013 -2.468
H 1.185 1.679 0.862
SMILES: COCN(C)/C=C\CF

29
C12H14N2O
H -0.964 0.985 -1.541
C -5.122 -0.736 -0.659
H 4.450 0.130 0.919
C -0.895 -1.026 -0.792
C 0.358 1.246 0.974
H -1.195 -3.043 -0.119
H 2.329 2.828 0.001
H 3.291 1.478 -0.651
C -1.681 -2.118 -0.399
C -2.930 0.252 -1.133
H -3.656 -2.875 -0.035
H 0.920 -2.110 -1.266
C -3.062 -2.030 -0.351
H 2.535 -0.505 -0.894
H 2.957 -0.294 1.787
C 0.560 -1.165 -0.883
C -3.694 -0.837 -0.711
H -0.029 0.316 1.389
C 1.520 -0.256 -0.605
H -0.474 1.785 0.520
H 0.772 1.843 1.783
C -1.549 0.152 -1.176
C 2.596 1.782 0.137
O 3.223 1.732 1.395
H -3.424 1.164 -1.437
N 1.422 0.959 0.029
H 4.273 0.540 2.639
C 3.748 0.454 1.694
N -6.277 -0.653 -0.612
SMILES: COCN(C)/C=C\c1ccc(C#N)cc1

32
C12H17NO2
H -3.351 -2.806 -1.159
C 0.714 1.060 2.318
C 2.198 -0.096 0.277
H 5.922 0.898 0.266
C -3.276 -0.238 -1.611
C 4.916 0.515 0.128
C -1.322 1.190 -1.223
H -1.768 1.798 -2.010
N -2.348 0.325 -0.686
H 4.931 -0.575 0.192
H 0.367 -1.040 -0.299
H -1.694 -0.339 2.557
C 0.058 0.227 1.400
H 4.544 0.814 -0.853
H -3.314 -0.496 0.929
C -2.461 -2.442 -1.683
H -3.595 0.526 -2.318
C -2.346 -0.113 0.623
H -4.137 -0.611 -1.047
O 4.139 1.079 1.164
C 0.832 -0.354 0.397
H -1.672 -2.271 -0.948
H 2.565 1.977 2.920
H 2.757 -0.571 -0.515
C 2.817 0.754 1.186
H -0.951 1.842 -0.436
C -1.373 -0.077 1.556
H 0.143 1.513 3.119
H -0.474 0.649 -1.647
H -2.133 -3.193 -2.395
O -2.753 -1.273 -2.420
C 2.066 1.327 2.215
SMILES: COCN(C)/C=C\c1ccc(OC)cc1

25
C9H13NO2
H -2.385 -0.358 1.746
C 0.110 -0.929 0.644
O 2.475 -0.721 0.230
H -0.177 2.280 -2.155
H -0.703 -1.608 0.853
O -2.006 2.388 -1.181
C -1.449 2.363 0.114
H -3.329 0.945 1.006
C 1.414 -1.532 0.515
H 0.747 1.045 0.297
C -1.161 1.800 -2.151
H 4.503 -1.018 -0.071
H -2.145 2.935 0.724
C 1.838 -2.824 0.614
C 3.579 -1.518 0.150
C 3.249 -2.811 0.376
N -1.289 1.055 0.676
H -2.698 -0.368 0.002
C -2.488 0.272 0.864
H -0.468 2.847 0.116
H -1.636 1.950 -3.116
C -0.092 0.398 0.517
H 1.216 -3.675 0.832
H 3.923 -3.649 0.374
H -1.027 0.731 -1.975
SMILES: COCN(C)/C=C/c1ccco1

33
C13H17NO2
H -2.568 -0.561 -2.374
C -0.718 -0.765 0.443
H -1.378 -2.682 -2.831
H -0.534 -0.247 1.375
C -1.919 2.095 0.488
H 0.450 3.417 2.374
H -0.468 4.420 1.226
C 2.674 0.817 -0.199
H 2.911 1.570 -0.951
C -0.282 -2.645 -0.998
H -1.296 3.552 2.539
N -0.642 2.318 0.993
C -0.482 3.497 1.820
H 2.071 -3.678 -0.238
C -1.622 -0.226 -0.472
O 0.323 -3.813 -1.349
C -0.048 -1.961 0.192
C 0.477 2.070 0.118
H 3.570 0.527 0.340
H 0.894 3.020 -0.253
C -1.199 -2.133 -1.918
H 0.748 -4.590 0.528
C -1.859 -0.946 -1.652
C 1.237 -4.359 -0.420
H 2.265 -0.050 -0.721
H 1.609 -5.274 -0.867
C 1.630 1.320 0.763
H 0.154 1.515 -0.761
C -2.350 1.021 -0.203
H -3.363 1.079 -0.580
O 1.704 1.146 1.957
H -2.630 2.886 0.700
H 0.640 -2.341 0.931
SMILES: COc1ccc(/C=C\N(C)CC(C)=O)cc1

34
C13H17NO3
C 0.501 0.439 1.206
H -1.549 -0.557 -2.664
H -1.679 -0.087 -4.349
C 0.348 -0.065 -3.605
H 1.869 -2.135 -3.324
C 0.833 -0.308 -0.009
N 1.119 -0.422 -2.429
H 0.793 -2.469 -1.955
O -2.202 -2.718 -3.622
C -1.114 -2.078 -4.092
H 0.350 1.199 -1.403
H 2.423 -1.846 -1.663
H 0.669 2.421 0.372
H -1.639 1.166 5.755
C -0.786 1.839 5.866
C 0.239 -0.250 2.389
H 0.025 3.586 2.439
H 0.278 1.023 -3.631
O -0.314 -2.611 -4.817
H 1.154 -1.331 0.132
H -0.307 -0.173 4.457
C -0.199 1.793 3.578
H -2.177 -3.608 -3.998
C 0.737 0.197 -1.254
C -1.066 -0.645 -3.637
C 0.427 1.841 1.251
H 0.299 -1.331 2.392
H 0.892 -0.387 -4.491
C 0.075 2.507 2.410
C -0.110 0.406 3.569
C 1.569 -1.792 -2.338
H -1.014 2.591 6.613
O -0.530 2.541 4.668
H 0.087 1.265 6.183
SMILES: COc1ccc(/C=C/N(C)CCC(=O)O)cc1